Calculated vibrations (isolated molecules, harmonic):

CS(=O)(=O)COCc1ccccc1OC(F)(F)F, C10H11F3O4S

Harmonic vibrations (cm^-1): 25, 32, 34, 45, 66, 91, 101, 131, 178, 188, 214, 260, 290, 316, 330, 341, 391, 409, 435, 455, 466, 489, 530, 540, 547, 620, 639, 642, 690, 694, 742, 780, 795, 826, 857, 894, 925, 939, 949, 971, 979, 993, 1010, 1026, 1064, 1128, 1142, 1178, 1178, 1205, 1219, 1256, 1260, 1270, 1299, 1306, 1317, 1335, 1347, 1355, 1373, 1412, 1455, 1464, 1466, 1490, 1513, 1536, 1635, 1657, 3038, 3064, 3085, 3127, 3150, 3171, 3179, 3185, 3197, 3211, 3224
Zero-point energy: 132.0 kcal/mol
Entropy at 298.15 K (vibrations below 60 cm^-1 counted as 60): 558.6 J/(mol K)
Rotational constants (GHz): 0.681, 0.215, 0.180

CS(=O)(=O)COc1ccc2ccccc2c1, C12H12O3S

Harmonic vibrations (cm^-1): 31, 34, 60, 109, 161, 180, 188, 198, 247, 290, 324, 340, 390, 406, 450, 459, 479, 502, 519, 537, 561, 629, 650, 697, 710, 758, 772, 785, 793, 823, 864, 889, 905, 950, 967, 970, 973, 979, 997, 1010, 1040, 1094, 1144, 1159, 1168, 1174, 1203, 1235, 1270, 1290, 1293, 1338, 1356, 1383, 1391, 1400, 1426, 1456, 1465, 1466, 1480, 1506, 1554, 1629, 1646, 1679, 3055, 3064, 3131, 3171, 3175, 3180, 3181, 3182, 3194, 3207, 3208, 3212
Zero-point energy: 136.9 kcal/mol
Entropy at 298.15 K (vibrations below 60 cm^-1 counted as 60): 492.8 J/(mol K)
Rotational constants (GHz): 1.191, 0.246, 0.216

CS(=O)(=O)COc1ncnc(O)n1, C5H7N3O4S

Harmonic vibrations (cm^-1): 36, 48, 51, 158, 192, 194, 201, 243, 299, 324, 351, 446, 455, 469, 512, 574, 584, 600, 641, 705, 766, 789, 827, 841, 950, 972, 994, 1008, 1013, 1024, 1126, 1180, 1212, 1254, 1278, 1330, 1348, 1357, 1386, 1392, 1438, 1461, 1466, 1480, 1509, 1627, 1644, 3063, 3095, 3170, 3173, 3178, 3204, 3791
Zero-point energy: 89.2 kcal/mol
Entropy at 298.15 K (vibrations below 60 cm^-1 counted as 60): 453.3 J/(mol K)
Rotational constants (GHz): 1.821, 0.390, 0.365